Computed geometry (gas phase, Å, at the energy minimum)

**CO[C@](O)(CN)CN(C)C, C6H16N2O2**

Rotational constants (GHz): 1.708, 1.018, 0.744

26
CO[C@](O)(CN)CN(C)C C6H16N2O2
H 1.14 2.69 1.92
H 2.17 2.85 0.49
C -0.64 0.48 2.03
H -0.96 0.77 -1.05
N 0.03 -0.90 -1.42
C -0.53 -2.13 -1.95
C 1.21 2.49 0.85
H -2.32 -0.15 3.01
H 0.07 -3.01 -1.69
C -0.11 0.50 0.61
C 0.06 -0.91 0.04
H 0.41 3.02 0.33
H -0.78 -1.50 0.40
H -2.59 0.39 1.50
O 1.17 1.10 0.56
N -1.96 -0.15 2.07
H 2.04 -1.48 -1.77
H -0.59 -2.06 -3.03
H 0.99 -1.34 0.43
H 0.05 -0.10 2.64
O -1.04 1.19 -0.18
H -0.64 1.50 2.41
C 1.35 -0.66 -1.99
H -1.54 -2.27 -1.56
H 1.76 0.26 -1.59
H 1.26 -0.57 -3.07

**CO[C@](O)(CN)CO, C4H11NO3**

Rotational constants (GHz): 2.156, 2.002, 1.317

19
CO[C@](O)(CN)CO C4H11NO3
H -1.14 1.73 -0.82
H 0.65 -0.94 1.48
H -0.44 -2.60 -0.13
H 1.78 1.20 -1.79
H -0.41 1.78 1.89
H 0.49 2.16 -0.26
H 2.47 0.19 -0.49
H -1.58 -2.64 1.05
C -0.41 1.59 -0.02
O -1.00 2.05 1.18
C -1.28 -0.77 0.25
C 1.85 0.19 -1.38
O 0.78 -0.02 1.20
H 2.29 -0.46 -2.13
H -1.84 -0.77 -0.69
C -0.05 0.11 0.08
O 0.57 -0.35 -1.10
N -0.82 -2.09 0.66
H -1.90 -0.35 1.03

**CO[C@](O)(CN)C[S@@](C)=O, C5H13NO3S**

Rotational constants (GHz): 1.850, 0.773, 0.677

23
CO[C@](O)(CN)C[S@@](C)=O C5H13NO3S
H -0.18 1.94 -0.65
H 2.52 1.64 0.00
C 0.25 0.40 0.41
H 2.94 0.30 1.10
H 1.43 -1.57 1.73
C -2.52 -0.72 -2.33
H -0.64 0.42 2.34
H -0.83 -1.42 -0.00
S -0.85 -0.15 -2.02
H 0.60 -1.47 3.14
C 2.62 0.56 0.09
H 3.36 0.20 -0.62
H -3.22 -0.09 -1.78
H -2.70 -0.63 -3.40
C 0.32 0.13 1.91
O 0.11 1.78 0.27
H -1.85 0.05 0.13
H -2.61 -1.76 -2.03
O -0.86 1.32 -2.26
H 1.08 0.80 2.32
C -0.91 -0.36 -0.23
O 1.40 -0.09 -0.25
N 0.55 -1.29 2.15

**CO[C@](O)(CN)C[N+](=O)[O-], C4H10N2O4**

Rotational constants (GHz): 1.885, 1.083, 0.863

20
CO[C@](O)(CN)C[N+](=O)[O-] C4H10N2O4
O 0.13 -0.84 -1.51
H 2.32 -1.45 1.41
H -2.20 -0.38 -0.43
C -0.07 -0.09 -0.36
O 1.00 -0.20 0.55
O -2.11 1.09 1.57
H 1.46 -2.16 0.03
N -1.66 -0.05 1.55
H 0.92 2.54 -2.05
C -0.12 1.40 -0.71
H -0.15 1.98 0.21
H -1.30 -1.71 0.35
H 0.69 -0.27 -2.07
C -1.38 -0.64 0.22
C 1.36 -1.53 0.91
H 1.87 1.73 -1.00
H -1.03 1.59 -1.27
H 0.64 -1.96 1.61
N 1.03 1.66 -1.56
O -1.42 -0.72 2.54

**CO[C@](O)(CN)Cc1ccc(C#N)cc1, C11H14N2O2**

Rotational constants (GHz): 1.475, 0.279, 0.270

29
CO[C@](O)(CN)Cc1ccc(C#N)cc1 C11H14N2O2
H -2.00 0.74 -1.34
H 1.80 1.08 -3.16
C -1.55 -0.24 -1.14
C 1.19 0.24 -3.50
H -0.23 -2.06 -1.64
H 0.99 0.36 -4.56
H -2.27 -1.07 -2.86
C -0.16 1.46 1.60
H -1.64 -0.45 -0.08
C -0.34 1.26 2.97
H 1.79 0.66 -0.92
C 0.04 -0.07 4.98
C 0.74 0.78 -0.64
H 1.40 -1.63 3.30
H -3.06 -1.58 -1.52
N -0.12 -0.25 6.12
C -0.08 -0.19 -1.51
C 0.96 -0.77 2.82
H 1.70 -1.26 0.87
C 0.58 0.56 0.84
H -0.91 1.97 3.56
H 0.44 1.79 -0.90
N -2.15 -1.34 -1.89
H -0.59 2.33 1.13
H 1.72 -0.69 -3.33
C 0.22 0.14 3.58
O 0.48 -1.46 -1.38
C 1.14 -0.55 1.46
O -0.08 0.24 -2.86

**CO[C@](O)(CN)Cc1ccc(C(F)(F)F)cc1, C11H14F3NO2**

Rotational constants (GHz): 1.192, 0.197, 0.187

31
CO[C@](O)(CN)Cc1ccc(C(F)(F)F)cc1 C11H14F3NO2
H 1.38 -0.38 1.23
H 1.38 0.16 -1.76
H 1.28 -2.12 -2.74
H -1.58 3.15 2.10
C 0.17 1.36 1.36
O 0.42 2.69 1.79
H -2.26 -0.60 0.36
F -1.22 -4.88 -1.55
H -0.44 0.71 3.07
C 0.55 -0.50 -1.52
H 3.38 0.77 0.72
C -0.38 1.32 -0.06
C -0.67 3.59 1.69
C -1.54 -2.20 -0.87
H -1.38 1.75 -0.05
H -0.40 4.46 2.26
F 0.57 -4.48 -2.67
H 2.68 2.22 0.97
N 2.51 1.28 0.66
H -2.36 -2.87 -0.61
H 0.26 1.95 -0.68
C 1.51 0.66 1.52
H -0.85 3.88 0.65
C 0.50 -1.78 -2.07
C -0.63 -3.99 -2.36
O -0.80 0.75 2.18
H 1.76 0.69 2.59
F -1.35 -3.97 -3.49
C -0.44 -0.06 -0.65
C -0.54 -2.63 -1.74
C -1.49 -0.93 -0.33